Reaction enthalpies from bond strengths (calculated, isolated molecules, 298.15 K, bond dissociation enthalpies in kJ/mol, from a machine-learned potential, ±2 kJ/mol)

COC(C[SiH3])(OC)P(C)C + CCl (chloromethane) -> C[SiH3] + COC(CCl)(OC)P(C)C
Broken: Si-C in COC(C[SiH3])(OC)P(C)C 352.7, C-Cl in CCl (chloromethane) 349.7
Formed: Si-C in C[SiH3] 371.7, C-Cl in COC(CCl)(OC)P(C)C 338.9
ΔH = 702.4 - 710.6 = -8.2 kJ/mol

C#CCC(N)OC + [H][H] (hydrogen) -> C (methane) + C#CCC(N)O
Broken: C-O in C#CCC(N)OC 351.0, H-H in [H][H] (hydrogen) 435.4
Formed: C-H in C (methane) 438.0, O-H in C#CCC(N)O 450.0
ΔH = 786.4 - 888.0 = -101.6 kJ/mol

CCCNS(=O)(=O)c1cccc(F)c1 + OO (hydrogen peroxide) -> O=S(=O)(NCO)c1cccc(F)c1 + CCO (ethanol)
Broken: C-C in CCCNS(=O)(=O)c1cccc(F)c1 355.5, O-O in OO (hydrogen peroxide) 209.5
Formed: C-O in O=S(=O)(NCO)c1cccc(F)c1 397.9, C-O in CCO (ethanol) 392.7
ΔH = 565.0 - 790.6 = -225.6 kJ/mol

NC(=O)c1cccc(C2CC2)n1 + [H][H] (hydrogen) -> N (ammonia) + O=Cc1cccc(C2CC2)n1
Broken: N-C in NC(=O)c1cccc(C2CC2)n1 436.8, H-H in [H][H] (hydrogen) 435.4
Formed: N-H in N (ammonia) 448.6, C-H in O=Cc1cccc(C2CC2)n1 382.7
ΔH = 872.2 - 831.3 = 40.9 kJ/mol

CN(C)CC(=O)Nc1cccc(C=O)c1 + O (water) -> CN(C)CO + O=CNc1cccc(C=O)c1
Broken: C-C in CN(C)CC(=O)Nc1cccc(C=O)c1 346.3, O-H in O (water) 496.4
Formed: C-O in CN(C)CO 377.3, C-H in O=CNc1cccc(C=O)c1 394.4
ΔH = 842.7 - 771.7 = 71.0 kJ/mol

CCCC(C)(C)C + [H][H] (hydrogen) -> CC(C)C (isobutane) + CCC (propane)
Broken: C-C in CCCC(C)(C)C 358.2, H-H in [H][H] (hydrogen) 435.4
Formed: C-H in CC(C)C (isobutane) 404.9, C-H in CCC (propane) 424.1
ΔH = 793.6 - 829.0 = -35.4 kJ/mol